**Calculated enthalpies of homolysis of C#Cc1cccc(OCCO)c1 (isolated molecules, 298.15 K, machine-learned potential, ±2 kJ/mol)**

bond: radicals formed | enthalpy of homolysis (kJ/mol)
- C-O: C#Cc1cccc([O])c1 + [CH2]CO | 291
- C-C: C#Cc1cccc(O[CH2])c1 + [CH2]O | 361
- C-H: C#Cc1cccc(OC[CH]O)c1 + hydrogen atom, [H] | 401
- C-O: C#Cc1cccc(OC[CH2])c1 + hydroxyl radical, [OH] | 401
- C-H: C#Cc1cccc(O[CH]CO)c1 + hydrogen atom, [H] | 408
- C-O: C#Cc1c[c]ccc1 + [O]CCO | 428
- O-H: C#Cc1cccc(OCC[O])c1 + hydrogen atom, [H] | 448
- C-H: C#Cc1c[c]cc(OCCO)c1 + hydrogen atom, [H] | 473
- C-H: C#Cc1cc[c]c(OCCO)c1 + hydrogen atom, [H] | 474
- C-H: C#Cc1[c]c(OCCO)ccc1 + hydrogen atom, [H] | 477
- C-H: C#Cc1[c]ccc(OCCO)c1 + hydrogen atom, [H] | 481
- C-H: [C]#Cc1cccc(OCCO)c1 + hydrogen atom, [H] | 546
- C-C: [C]#C + OCCOc1c[c]ccc1 | 584